Calculated reaction enthalpies from bond strengths (isolated molecules, 298.15 K, bond dissociation enthalpies in kJ/mol, machine-learned potential, ±2 kJ/mol):

CC(C)c1nccc(C=O)n1 + OO → CC(O)c1nccc(C=O)n1 + CO; broken C-C in CC(C)c1nccc(C=O)n1 324.9, O-O in OO 209.5; formed C-O in CC(O)c1nccc(C=O)n1 355.7, C-O in CO 384.1; ΔH 534.4 - 739.8 = -205.4 kJ/mol

C=CCN=NC + Cl → C=CC(Cl)N=NC + [H][H]; broken C-H in C=CCN=NC 318.6, Cl-H in Cl 431.1; formed C-Cl in C=CC(Cl)N=NC 251.6, H-H in [H][H] 435.4; ΔH 749.7 - 687.0 = 62.7 kJ/mol

CC(C)CNC(=O)NCN + S → CC(C)CS + NCNC(N)=O; broken C-N in CC(C)CNC(=O)NCN 379.3, S-H in S 380.5; formed C-S in CC(C)CS 313.9, N-H in NCNC(N)=O 450.6; ΔH 759.8 - 764.5 = -4.7 kJ/mol